Bond dissociation enthalpies of CC(=O)c1nccc(-c2cccs2)n1, calculated (isolated molecules, 298.15 K, ±0.03 eV)

bond	radicals formed	bond dissociation enthalpy (eV)
C-C	[CH3] + O=[C]c1nccc(-c2cccs2)n1	3.750
C-C	C[C]=O + [c]1nccc(-c2cccs2)n1	3.951
C-H	[CH2]C(=O)c1nccc(-c2cccs2)n1 + [H]	4.136
C-H	CC(=O)c1n[c]cc(-c2cccs2)n1 + [H]	4.638
C-H	CC(=O)c1nc[c]c(-c2cccs2)n1 + [H]	4.943
C-H	CC(=O)c1nccc(-c2[c]ccs2)n1 + [H]	4.989
C-H	CC(=O)c1nccc(-c2c[c]cs2)n1 + [H]	5.018
C-H	CC(=O)c1nccc(-c2cc[c]s2)n1 + [H]	5.096
C-C	CC(=O)c1n[c]ccn1 + [c]1cccs1	5.230